Computed isomers (gas phase, 298.15 K)

C11H10O2 (±0.6 kcal/mol)

isomer: enthalpy above the lowest of these (kcal/mol)
Oc1cccc(Cc2ccco2)c1: 0.0
C#CCCc1cccc(C(=O)O)c1: 8.6
c1ccc(OCc2ccoc2)cc1: 13.8
CC(=O)OCC#Cc1ccccc1: 17.7

C6H10O3S2 (±0.2 kcal/mol)

CS[C@@H](O)/C=C\C(=O)[S@](C)=O: 1.7
CS[C@@H](O)/C=C\C(=O)[S@@](C)=O: 1.8
CS[C@@H](O)/C=C/C(=O)[S@@](C)=O: 0.0
CS[C@@H](O)/C=C/C(=O)[S@](C)=O: 0.1

C5H10ClN3O2 (±0.2 kcal/mol)

N[C@@H]1CNC[C@@](Cl)([N+](=O)[O-])C1: 0.6
N[C@@H]1CNC[C@](Cl)([N+](=O)[O-])C1: 0.0

C9H15NO (±0.5 kcal/mol)

CC(=O)C/C=C/C=N/C(C)C: 13.0
NC[C@@H](C=O)/C=C/C1CCC1: 33.5
CC(=O)N/C=C/C=C/C(C)C: 0.0
COC/C=C/C=N/C1CCC1: 49.4
CC(C)(C)/C=C/C=N/[C@@H]1CO1: 38.6
COC/N=C/C=C/C1CCC1: 47.5
CC(C)(C)/N=C/C=C/[C@@H]1CO1: 40.5
CC(=O)/N=C/C=C/C(C)(C)C: 4.9
C=CC[C@@H](C=O)/C=C/N(C)C: 36.4
CC(=O)C/N=C/C=C/C(C)C: 15.3
C=CC/C=C/[C@@H](C=O)N(C)C: 42.2
CC(=O)N/C=C/CC1CCC1: 11.7

C8H12O3 (±0.2 kcal/mol)

CO/C=C/[C@@H]1C[C@H]1CC(=O)O: 0.0
CO/C=C\[C@@H]1C[C@@H]1CC(=O)O: 1.4
CO/C=C/[C@@H]1C[C@@H]1CC(=O)O: 0.5
CO/C=C\[C@@H]1C[C@H]1CC(=O)O: 0.9

C11H11F2NO2 (±0.3 kcal/mol)

Nc1ccc([C@@H](O)/C=C/C(=O)C(F)F)cc1: 0.0
Nc1ccc([C@@H](O)/C=C\C(=O)C(F)F)cc1: 1.7

C7H10O3S (±0.2 kcal/mol)

CS[C@@H]1CC[C@H](C(=O)O)C1=O: 0.0
CS[C@@H]1CC[C@@H](C(=O)O)C1=O: 0.4

C5H10O (±0.16 kcal/mol)

CC[C@@H]1C[C@H]1O: 0.0
CC[C@@H]1C[C@@H]1O: 0.6